Vibrations of O=C(O)[C@H](NOc1ccccc1)C1CC1, C11H13NO3 (calculated, isolated molecules, harmonic):

Vibrational wavenumbers, cm⁻¹: 18, 31, 44, 66, 86, 147, 173, 194, 216, 301, 320, 367, 418, 418, 492, 513, 531, 595, 621, 624, 678, 704, 745, 764, 795, 804, 831, 841, 849, 874, 911, 930, 958, 982, 997, 1015, 1033, 1042, 1057, 1062, 1090, 1096, 1141, 1150, 1161, 1169, 1176, 1202, 1210, 1242, 1250, 1312, 1321, 1339, 1348, 1392, 1430, 1479, 1488, 1499, 1523, 1527, 1642, 1647, 1814, 3096, 3152, 3155, 3180, 3183, 3190, 3203, 3211, 3238, 3238, 3250, 3478, 3760
Zero-point energy: 598 kJ/mol
Entropy at 298.15 K (vibrations below 60 cm^-1 counted as 60): 492.0 J/(mol K)
Rotational constants (GHz): 1.334, 0.313, 0.280